## Electron affinities of radicals, computed (isolated molecules, 298.15 K, ±0.6 kcal/mol)

radical: anion; electron affinity (kcal/mol)
- [CH2]C(=O)c1nccnc1C(C)C=NO: [CH2-]C(=O)c1nccnc1C(C)C=NO; 54.8
- CC(=O)c1nccnc1C(C)C=N[O]: CC(=O)c1nccnc1C(C)C=N[O-]; 51.0
- [CH2]C(=O)c1ncn[nH]1: [CH2-]C(=O)c1ncn[nH]1; 58.3
- CC(=O)C1=NC=N[N]1: CC(=O)c1ncn[n-]1; 91.3
- [CH2]C(=O)c1ncnc2nc(S(N)(=O)=O)[nH]c12: [CH2-]C(=O)c1ncnc2nc(S(N)(=O)=O)[nH]c12; 70.0
- CC(=O)c1ncnc2nc(S([NH])(=O)=O)[nH]c12: CC(=O)c1ncnc2nc(S([NH-])(=O)=O)[nH]c12; 96.6
- CC(=O)c1ncnc2c1[N]C(S(N)(=O)=O)=N2: CC(=O)c1ncnc2nc(S(N)(=O)=O)[n-]c12; 108.0
- [CH2]C(=O)c1ncno1: [CH2-]C(=O)c1ncno1; 59.6
- CC(=O)C1=C(C)[N]N=N1: CC(=O)c1nn[n-]c1C; 88.4
- [CH2]C(=O)c1nncnc1CC(O)F: [CH2-]C(=O)c1nncnc1CC(O)F; 71.1
- CC(=O)c1nncnc1CC([O])F: CC(=O)c1nncnc1CC([O-])F; 83.4
- [CH2]C(=O)c1nnn[nH]1: [CH2-]C(=O)c1nnn[nH]1; 65.6
- CC(=O)C1=NN=N[N]1: CC(=O)c1nnn[n-]1; 105.7
- [CH2]C(=O)c1nsc(S(=O)(=O)Nc2nnc[nH]2)n1: [CH2-]C(=O)c1nsc(S(=O)(=O)Nc2nnc[nH]2)n1; 76.2
- CC(=O)c1nsc(S(=O)(=O)[N]c2nnc[nH]2)n1: CC(=O)c1nsc(S(=O)(=O)[N-]c2nnc[nH]2)n1; 92.3
- CC(=O)c1nsc(S(=O)(=O)NC2=NN=C[N]2)n1: CC(=O)c1nsc(S(=O)(=O)Nc2nnc[n-]2)n1; 89.7
- [CH2]C(=O)c1nsnc1Br: [CH2-]C(=O)c1nsnc1Br; 57.5
- [CH2]C(=O)c1oc(COC(C[N+](=O)[O-])B(O)O)nc1C#N: [CH2-]C(=O)c1oc(COC(C[N+](=O)[O-])B(O)O)nc1C#N; 86.7
- CC(=O)c1oc(COC(C[N+](=O)[O-])B([O])O)nc1C#N: CC(=O)c1oc(COC(C[N+](=O)[O-])B([O-])O)nc1C#N; 97.9